Calculated proton affinities (gas phase, 298.15 K, ±0.4 kcal/mol)

OC(=S)CCl:

ion formed	atom	proton affinity (kcal/mol)
OC(=[SH+])CCl	S	193.7
[OH2+]C(=S)CCl	O	166.7

OCC(=S)Cl:

ion formed	atom	proton affinity (kcal/mol)
OCC(=[SH+])Cl	S	190.4
[OH2+]CC(=S)Cl	O	182.7

S=C(Cl)CC1CCC1:

ion formed	atom	proton affinity (kcal/mol)
[SH+]=C(Cl)CC1CCC1	S	195.8

S=CCCCl:

ion formed	atom	proton affinity (kcal/mol)
[SH+]=CCCCl	S	193.3